Heats of reaction, computed (gas phase, 298.15 K, ±0.7 kcal/mol):

| reaction | ΔH (kcal/mol) |
| --- | --- |
| CCC(C)c1ccncc1 + ClCl → CCC(C)c1ccncc1Cl + Cl | -28.6 |